# Reaction thermochemistry (calculated, isolated molecules, 298.15 K, machine-learned potential, ±1 kcal/mol)

reaction: reaction enthalpy (kcal/mol) | Gibbs energy of reaction (kcal/mol)
- COC(=O)c1cc2ccc(OC(C)=O)cc2o1 + ClCl (chlorine) ⇌ COC(=O)c1cc2cc(Cl)c(OC(C)=O)cc2o1 + Cl (hydrogen chloride): -27.7 | -26.9
- COC(=O)c1cc2ccc(OC(C)=O)cc2o1 + O[N+](=O)[O-] (nitric acid) ⇌ COC(=O)c1cc2cc([N+](=O)[O-])c(OC(C)=O)cc2o1 + O (water): -26.0 | -23.8
- COC(=O)c1cc2ccc(OC(C)=O)cc2o1 + O (water) ⇌ CC(=O)O (acetic acid) + COC(=O)c1cc2ccc(O)cc2o1: -2.3 | -3.6
- COC(=O)c1cc2ccc(OC(C)=O)cc2o1 + O[N+](=O)[O-] (nitric acid) ⇌ COC(=O)c1oc2cc(OC(C)=O)ccc2c1[N+](=O)[O-] + O (water): -20.4 | -18.9
- COC(=O)c1cc2ccc(OC(C)=O)cc2o1 + ClCl (chlorine) ⇌ CC(=O)Oc1ccc2cc(C(=O)OCCl)oc2c1 + Cl (hydrogen chloride): -27.8 | -26.7
- COC(=O)c1cc2ccc(OC(C)=O)cc2o1 + O (water) ⇌ CC(=O)Oc1ccc2cc(C(=O)O)oc2c1 + CO (methanol): 5.2 | 4.0
- COC(=O)c1cc2ccc(OC(C)=O)cc2o1 + C (methane) ⇌ CC(=O)Oc1ccc2cc(C)oc2c1 + COC=O (methyl formate): 4.7 | 2.4
- COC(=O)c1cc2ccc(OC(C)=O)cc2o1 + ClCl (chlorine) ⇌ COC(=O)c1cc2ccc(OC(=O)CCl)cc2o1 + Cl (hydrogen chloride): -22.5 | -21.4
- COC(=O)C1CC(=O)N(C(N)=O)C1 + ClCl (chlorine) ⇌ NC(=O)N1CC(C(=O)OCCl)CC1=O + Cl (hydrogen chloride): -27.6 | -26.7
- COC(=O)C1CC(=O)N(C(N)=O)C1 + C (methane) ⇌ CC1CC(=O)N(C(N)=O)C1 + COC=O (methyl formate): 7.5 | 5.6
- COC(=O)C1CC(=O)N(C(N)=O)C1 + O (water) ⇌ COC(=O)C1CC(=O)N(C(=O)O)C1 + N (ammonia): 3.2 | 3.7
- COC(=O)C1CC(=O)N(C(N)=O)C1 + ClCl (chlorine) ⇌ COC(=O)C1CC(=O)N(C(N)=O)C1Cl + Cl (hydrogen chloride): -30.0 | -29.2
- COC(=O)C1CC(=O)N(C(N)=O)C1 + O (water) ⇌ CO (methanol) + NC(=O)N1CC(C(=O)O)CC1=O: 5.4 | 4.1
- O=C(Cc1ccc(C(F)(F)F)cc1)N=CB(O)O + O[N+](=O)[O-] (nitric acid) ⇌ O=C(Cc1ccc(C(F)(F)F)cc1[N+](=O)[O-])N=CB(O)O + O (water): -27.1 | -25.3
- O=C(Cc1ccc(C(F)(F)F)cc1)N=CB(O)O + C (methane) ⇌ Cc1ccc(CC(=O)N=CB(O)O)cc1 + FC(F)F (fluoroform): 5.2 | 2.4
- O=C(Cc1ccc(C(F)(F)F)cc1)N=CB(O)O + O[N+](=O)[O-] (nitric acid) ⇌ O=C(Cc1ccc(C(F)(F)F)c([N+](=O)[O-])c1)N=CB(O)O + O (water): -20.9 | -19.8
- O=C(Cc1ccc(C(F)(F)F)cc1)N=CB(O)O + C (methane) ⇌ CC(=O)N=CB(O)O + Cc1ccc(C(F)(F)F)cc1: 2.1 | -2.8
- O=C(Cc1ccc(C(F)(F)F)cc1)N=CB(O)O + ClCl (chlorine) ⇌ O=C(Cc1ccc(C(F)(F)F)c(Cl)c1)N=CB(O)O + Cl (hydrogen chloride): -25.3 | -25.2
- O=C(Cc1ccc(C(F)(F)F)cc1)N=CB(O)O + ClCl (chlorine) ⇌ O=C(N=CB(O)O)C(Cl)c1ccc(C(F)(F)F)cc1 + Cl (hydrogen chloride): -24.7 | -24.9
- O=C(Cc1ccc(C(F)(F)F)cc1)N=CB(O)O + [H][H] (hydrogen) ⇌ O=C(Cc1ccc(C(F)(F)F)cc1)NCB(O)O: -37.6 | -29.1
- O=C(Cc1ccc(C(F)(F)F)cc1)N=CB(O)O + ClCl (chlorine) ⇌ O=C(Cc1ccc(C(F)(F)F)cc1Cl)N=CB(O)O + Cl (hydrogen chloride): -28.5 | -28.4
- CS(=O)(=O)C1CCN(c2ccccc2)C1 + ClCl (chlorine) ⇌ CS(=O)(=O)C1CCN(c2ccccc2Cl)C1 + Cl (hydrogen chloride): -27.2 | -26.1
- CS(=O)(=O)C1CCN(c2ccccc2)C1 + O[N+](=O)[O-] (nitric acid) ⇌ CS(=O)(=O)C1CCN(c2ccc([N+](=O)[O-])cc2)C1 + O (water): -32.3 | -30.6
- CS(=O)(=O)C1CCN(c2ccccc2)C1 + O[N+](=O)[O-] (nitric acid) ⇌ CS(=O)(=O)C1CCN(c2cccc([N+](=O)[O-])c2)C1 + O (water): -31.2 | -29.5
- CS(=O)(=O)C1CCN(c2ccccc2)C1 + ClCl (chlorine) ⇌ CS(=O)(=O)C1CCN(c2ccccc2)C1Cl + Cl (hydrogen chloride): -34.0 | -33.2
- CS(=O)(=O)C1CCN(c2ccccc2)C1 + ClCl (chlorine) ⇌ CS(=O)(=O)C1CCN(c2cccc(Cl)c2)C1 + Cl (hydrogen chloride): -29.8 | -29.1
- CS(=O)(=O)C1CCN(c2ccccc2)C1 + ClCl (chlorine) ⇌ CS(=O)(=O)C1(Cl)CCN(c2ccccc2)C1 + Cl (hydrogen chloride): -27.1 | -26.3